**Conformers of CP(C)[C@H](Br)Cc1ccc(C(F)(F)F)cc1, calculated (isolated molecules, atoms numbered as in the SMILES, hydrogens last, ±0.1 kcal/mol)**

{"conformer": "1", "shape": "C1-P2-C4-Br5 -60°; P2-C4-C6-C7 54°; C4-C6-C7-C8 -95°; C9-C10-C11-F12 -85°", "delta_e_kcal_per_mol": 0.00}
{"conformer": "2", "shape": "C1-P2-C4-Br5 -49°; P2-C4-C6-C7 -165°; C4-C6-C7-C8 -103°; C9-C10-C11-F12 29°", "delta_e_kcal_per_mol": 0.14}
{"conformer": "3", "shape": "C1-P2-C4-Br5 50°; P2-C4-C6-C7 -66°; C4-C6-C7-C8 -77°; C9-C10-C11-F12 153°", "delta_e_kcal_per_mol": 0.82}
{"conformer": "4", "shape": "C1-P2-C4-Br5 -167°; P2-C4-C6-C7 -174°; C4-C6-C7-C8 75°; C9-C10-C11-F12 -149°", "delta_e_kcal_per_mol": 1.20}